Reaction energies (computed, gas phase, 298.15 K, from a machine-learned potential, ±0.8 kcal/mol)

reaction	type	heat of reaction (kcal/mol)
C#CCC1CCC(C=O)CC1 + C = C#CC + CC1CCC(C=O)CC1	exchange of groups with methane	2.4
C#CCC1CCC(C=O)CC1 + C#N = C#CCC1CCC(C(O)C#N)CC1	addition of hydrogen cyanide to the carbonyl group	-13.7
C#CCC1CCC(C=O)CC1 + ClCl = C#CCC1(Cl)CCC(C=O)CC1 + Cl	chlorination of a saturated carbon	-33.0
C#CCC1CCC(C=O)CC1 + C = C#CCC1CCC(C)CC1 + C=O	exchange of groups with methane	10.1
C#CCC1CCC(C=O)CC1 + CN = C#CCC1CCC(C=NC)CC1 + O	imine formation with methylamine	-4.8
C#CCC1CCC(C=O)CC1 + [H][H] = C#CCC1CCC(CO)CC1	hydrogenation of the C=O bond	-15.2
C#CCC1CCC(C=O)CC1 + CO = C#CCC1CCC(C(O)OC)CC1	addition of methanol to the carbonyl group	-11.9
C#CCC1CCC(C=O)CC1 + ClCl = C#CC(Cl)C1CCC(C=O)CC1 + Cl	chlorination of a saturated carbon	-26.6
CC(=O)Nc1cccc(S(=O)(=O)NCC(N)=O)c1 + ClCl = NC(=O)CNS(=O)(=O)c1cccc(NC(=O)CCl)c1 + Cl	chlorination of a saturated carbon	-30.1
CC(=O)Nc1cccc(S(=O)(=O)NCC(N)=O)c1 + O[N+](=O)[O-] = CC(=O)Nc1cccc(S(=O)(=O)NCC(N)=O)c1[N+](=O)[O-] + O	nitration of the aromatic ring with nitric acid	-22.3
CC(=O)Nc1cccc(S(=O)(=O)NCC(N)=O)c1 + O = CC(=O)Nc1cccc(S(=O)(=O)NCC(=O)O)c1 + N	hydrolysis of the C(=O)-N bond	1.7
CC(=O)Nc1cccc(S(=O)(=O)NCC(N)=O)c1 + ClCl = CC(=O)Nc1cc(S(=O)(=O)NCC(N)=O)ccc1Cl + Cl	chlorination of the aromatic ring	-29.0
CC(=O)Nc1cccc(S(=O)(=O)NCC(N)=O)c1 + ClCl = CC(=O)Nc1cccc(S(=O)(=O)NC(Cl)C(N)=O)c1 + Cl	chlorination of a saturated carbon	-27.5
CC(=O)Nc1cccc(S(=O)(=O)NCC(N)=O)c1 + ClCl = CC(=O)Nc1cccc(S(=O)(=O)NCC(N)=O)c1Cl + Cl	chlorination of the aromatic ring	-27.1
CC(=O)Nc1cccc(S(=O)(=O)NCC(N)=O)c1 + O[N+](=O)[O-] = CC(=O)Nc1ccc([N+](=O)[O-])c(S(=O)(=O)NCC(N)=O)c1 + O	nitration of the aromatic ring with nitric acid	-25.2
CC(=O)Nc1cccc(S(=O)(=O)NCC(N)=O)c1 + C = CC(N)=O + CNS(=O)(=O)c1cccc(NC(C)=O)c1	exchange of groups with methane	4.7
CC#CC(O)C(O)C=O = CC#CC(=O)C(O)C=O + [H][H]	loss of hydrogen from the alcohol	17.4
CC#CC(O)C(O)C=O = CC#CC(O)C(=O)C=O + [H][H]	loss of hydrogen from the alcohol	23.7
CC#CC(O)C(O)C=O + C = C#CC + CC(O)C(O)C=O	exchange of groups with methane	2.6
CC#CC(O)C(O)C=O + ClCl = CC#CC(O)C(O)(Cl)C=O + Cl	chlorination of a saturated carbon	-31.4
CC#CC(O)C(O)C=O = CC#CC=C(O)C=O + O	loss of water	-2.5
CC#CC(O)C(O)C=O + [H][H] = CC=CC(O)C(O)C=O	hydrogenation of the C#C bond to C=C	-40.9
CC#CC(O)C(O)C=O + CO = CC#CC(O)C(O)C(O)OC	addition of methanol to the carbonyl group	-13.0
CC#CC(O)C(O)C=O + NO = CC#CC(O)C(O)C=NO + O	oxime formation	-11.9
CC(=O)Nc1cc(N)cc(CN)c1 + O[N+](=O)[O-] = CC(=O)Nc1cc(N)c([N+](=O)[O-])c(CN)c1 + O	nitration of the aromatic ring with nitric acid	-30.3
CC(=O)Nc1cc(N)cc(CN)c1 + O = CC(=O)O + NCc1cc(N)cc(N)c1	hydrolysis of the C(=O)-N bond	2.1
CC(=O)Nc1cc(N)cc(CN)c1 + ClCl = CC(=O)Nc1cc(N)c(Cl)c(CN)c1 + Cl	chlorination of the aromatic ring	-31.0
CC(=O)Nc1cc(N)cc(CN)c1 + ClCl = CC(=O)Nc1cc(N)cc(C(N)Cl)c1 + Cl	chlorination of a saturated carbon	-34.2
CC(=O)Nc1cc(N)cc(CN)c1 + C = CC + NCc1cc(N)cc(NC=O)c1	exchange of groups with methane	8.4
CC(=O)Nc1cc(N)cc(CN)c1 + ClCl = NCc1cc(N)cc(NC(=O)CCl)c1 + Cl	chlorination of a saturated carbon	-27.0
CC(=O)Nc1cc(N)cc(CN)c1 + O[N+](=O)[O-] = CC(=O)Nc1cc(CN)cc(N)c1[N+](=O)[O-] + O	nitration of the aromatic ring with nitric acid	-31.1
CC(=O)Nc1cc(N)cc(CN)c1 + ClCl = CC(=O)Nc1cc(CN)cc(N)c1Cl + Cl	chlorination of the aromatic ring	-30.6
CSC(OB(O)O)N(C)c1snc(C)c1F + ClCl = CSC(OB(O)O)N(CCl)c1snc(C)c1F + Cl	chlorination of a saturated carbon	-29.0
CSC(OB(O)O)N(C)c1snc(C)c1F + ClCl = CSC(Cl)(OB(O)O)N(C)c1snc(C)c1F + Cl	chlorination of a saturated carbon	-30.6
CSC(OB(O)O)N(C)c1snc(C)c1F + OO = Cc1nsc(N(C)C(OB(O)O)S(C)=O)c1F + O	oxidation of the sulfur atom with hydrogen peroxide	-49.1